## Heats of reaction (calculated, gas phase, 298.15 K, ±0.03 eV)

{"reaction": "OCCc1ccc(S)o1 + ClCl = OCCc1oc(S)cc1Cl + Cl", "type": "chlorination of the aromatic ring", "heat_of_reaction_ev": -1.143, "gibbs_energy_of_reaction_ev": -1.113}
{"reaction": "OCCc1ccc(S)o1 + C = CCc1ccc(S)o1 + CO", "type": "exchange of groups with methane", "heat_of_reaction_ev": 0.278, "gibbs_energy_of_reaction_ev": 0.181}
{"reaction": "OCCc1ccc(S)o1 + O[N+](=O)[O-] = O=[N+]([O-])c1cc(CCO)oc1S + O", "type": "nitration of the aromatic ring with nitric acid", "heat_of_reaction_ev": -1.235, "gibbs_energy_of_reaction_ev": -1.153}
{"reaction": "OCCc1ccc(S)o1 = O=CCc1ccc(S)o1 + [H][H]", "type": "loss of hydrogen from the alcohol", "heat_of_reaction_ev": 0.836, "gibbs_energy_of_reaction_ev": 0.437}
{"reaction": "O=CC1CCNC(=O)C1 + CO = COC(O)C1CCNC(=O)C1", "type": "addition of methanol to the carbonyl group", "heat_of_reaction_ev": -0.557, "gibbs_energy_of_reaction_ev": 0.001}
{"reaction": "O=CC1CCNC(=O)C1 + NO = O=C1CC(C=NO)CCN1 + O", "type": "oxime formation", "heat_of_reaction_ev": -0.571, "gibbs_energy_of_reaction_ev": -0.512}
{"reaction": "O=CC1CCNC(=O)C1 + C = C=O + CC1CCNC(=O)C1", "type": "exchange of groups with methane", "heat_of_reaction_ev": 0.392, "gibbs_energy_of_reaction_ev": 0.353}
{"reaction": "O=CC1CCNC(=O)C1 + CN = CN=CC1CCNC(=O)C1 + O", "type": "imine formation with methylamine", "heat_of_reaction_ev": -0.231, "gibbs_energy_of_reaction_ev": -0.176}
{"reaction": "C=CC(C=O)CN + [H][H] = C=CC(CN)CO", "type": "hydrogenation of the C=O bond", "heat_of_reaction_ev": -0.811, "gibbs_energy_of_reaction_ev": -0.415}
{"reaction": "C=CC(C=O)CN + NO = C=CC(C=NO)CN + O", "type": "oxime formation", "heat_of_reaction_ev": -0.529, "gibbs_energy_of_reaction_ev": -0.457}
{"reaction": "C=CC(C=O)CN + O = CC(O)C(C=O)CN", "type": "addition of water to the C=C bond", "heat_of_reaction_ev": -0.666, "gibbs_energy_of_reaction_ev": -0.131}
{"reaction": "C=CC(C=O)CN + OO = C=CC(CN)C(=O)O + O", "type": "oxidation of the C(=O)-H group with hydrogen peroxide", "heat_of_reaction_ev": -3.812, "gibbs_energy_of_reaction_ev": -3.702}